Relaxed molecules: calculated positions (Å); atoms in no particular order

{"atoms": ["H", "C", "H", "O", "C", "O", "H", "H", "C", "O", "C", "N", "H", "C", "H", "H", "C", "H", "S", "O", "H"],
 "positions": [[1.682, 4.362, -0.334], [-1.369, -3.775, -0.589], [1.07, 4.483, -2.01], [-0.499, 2.099, -1.873], [0.563, -0.08, 1.562], [-1.068, 3.87, -0.244], [0.565, -2.059, 2.377], [-0.832, -3.487, -1.49], [0.175, 0.789, 0.473], [-0.375, -1.966, 0.533], [-0.613, -3.321, 0.616], [0.45, 2.042, 0.518], [-0.35, 0.356, -0.377], [1.344, 3.808, -1.203], [2.092, 3.095, -1.536], [1.084, 0.353, 2.402], [0.292, -1.391, 1.574], [-2.338, -3.279, -0.611], [-0.124, 2.941, -0.776], [-0.252, -3.991, 1.537], [-1.499, -4.849, -0.55]]}

SMILES: CC(=O)O/C=C\C=N\S(C)(=O)=O

---

{"atoms": ["C", "H", "C", "N", "H", "C", "C", "H", "H", "H", "H", "H", "O", "C", "S", "H", "C", "H", "C"],
 "positions": [[0.989, -1.517, -0.18], [0.548, 3.994, 1.267], [0.227, 1.806, 1.147], [0.061, -0.526, 0.402], [1.234, 3.922, -1.266], [0.573, 3.1, 0.665], [-0.367, -1.345, -0.737], [-0.09, 1.583, 2.153], [-0.449, -0.837, -1.692], [-1.456, -3.153, -1.097], [-2.439, -1.794, -0.538], [-1.142, -2.069, 1.454], [-1.353, -2.824, 0.894], [0.333, 0.84, 0.192], [0.862, 1.516, -1.323], [1.822, -1.121, -0.746], [-1.481, -2.308, -0.411], [1.195, -2.36, 0.462], [0.935, 3.091, -0.649]]}

SMILES: OC[C@@H]1CN1c1cccs1